Dissociation curves (calculated, gas phase, molecules kept rigid in the shapes that they have in contact, zero with the same shapes far apart, machine-learned potential, ±0.1 kcal/mol)

P/C=C/Br and c1ccccc1, Br···C

distance (Å)  energy (kcal/mol)
3.48          -2.7
3.68          -4.4
3.88          -4.8
4.08          -4.5
4.28          -4.0
4.58          -3.2
4.88          -2.4
5.38          -1.5
5.88          -0.9
6.88          -0.4
7.88          -0.2
9.88          -0.1

O=C(O)CBS and C=C, H···C

distance (Å)  energy (kcal/mol)
1.95          -1.8
2.15          -3.7
2.35          -4.1
2.55          -3.9
2.75          -3.4
3.05          -2.6
3.35          -1.9
3.85          -1.1
4.35          -0.6
5.35          -0.2
6.35          -0.1
8.35          0.0

FC(F)(F)C[SiH3] and NC=O, Si···O

distance (Å)  energy (kcal/mol)
2.73          -4.5
2.93          -6.5
3.13          -7.0
3.33          -6.7
3.53          -6.0
3.83          -4.8
4.13          -3.8
4.63          -2.5
5.13          -1.7
6.13          -0.9
7.13          -0.5
9.13          -0.2

O=C(Cl)CCCl and CC(C)=O, O···C

distance (Å)  energy (kcal/mol)
2.61          -4.1
2.81          -6.9
3.01          -7.6
3.21          -7.2
3.41          -6.5
3.71          -5.2
4.01          -4.0
4.51          -2.7
5.01          -1.8
6.01          -0.9
7.01          -0.6
9.01          -0.2

CCC[N+](=O)[O-] and CNC, N···N

distance (Å)  energy (kcal/mol)
2.61          -3.3
2.81          -5.8
3.01          -6.4
3.21          -6.1
3.41          -5.4
3.71          -4.2
4.01          -3.2
4.51          -2.0
5.01          -1.3
6.01          -0.6
7.01          -0.3
9.01          -0.1

CCO and CS(C)=O, H···O

distance (Å)  energy (kcal/mol)
1.43          -4.1
1.63          -9.3
1.83          -10.5
2.03          -9.9
2.23          -8.6
2.53          -6.7
2.83          -5.0
3.33          -3.0
3.83          -1.9
4.83          -0.8
5.83          -0.4
7.83          -0.2